Enthalpies of homolysis of CCC(Cl)OC, calculated (isolated molecules, 298.15 K, ±0.018 eV)

| bond | radicals formed | enthalpy of homolysis (eV) |
| --- | --- | --- |
| C-O | CCC([O])Cl + [CH3] | 3.684 |
| C-Cl | CC[CH]OC + [Cl] | 3.698 |
| C-O | CC[CH]Cl + C[O] | 3.837 |
| C-C | [CH2]C + CO[CH]Cl | 3.858 |
| C-C | [CH3] + [CH2]C(Cl)OC | 3.919 |
| C-H | CC[C](Cl)OC + [H] | 4.157 |
| C-H | [CH2]OC(Cl)CC + [H] | 4.256 |
| C-H | C[CH]C(Cl)OC + [H] | 4.267 |
| C-H | [CH2]CC(Cl)OC + [H] | 4.410 |